# Computed tautomeric equilibria (isolated molecules, 298.15 K, ±0.5 kcal/mol)

| tautomer A | tautomer B | ΔH (A to B) (kcal/mol) | ΔG (A to B) (kcal/mol) |
| --- | --- | --- | --- |
| COc1ccc(Cc2ccccc2)nc1 | COC1=CNC(=Cc2ccccc2)C=C1 | 20.0 | 19.8 |
| COc1ccc(NC(C)=O)cn1 | C=C(O)Nc1ccc(OC)nc1 | 24.0 | 24.7 |
| COc1ccc(NC(C)=O)cn1 | COc1ccc(N=C(C)O)cn1 | 9.6 | 10.1 |
| COc1ccc(NC(C)=O)nc1 | COc1ccc(N=C(C)O)nc1 | 5.7 | 6.7 |
| COc1ccc(NC(C)=O)nc1 | C=C(O)Nc1ccc(OC)cn1 | 22.2 | 23.0 |
| COc1ccc(NC(C)=O)nc1 | COc1ccc(=NC(C)=O)[nH]c1 | 9.0 | 9.6 |
| COc1ccc(NC(C)=O)nc1 | C=C(O)N=c1ccc(OC)c[nH]1 | 34.9 | 36.1 |
| COc1ccc(O)cn1 | COC1=NCC(=O)C=C1 | 12.6 | 12.1 |
| COc1ccc(OC(C)=O)cn1 | C=C(O)Oc1ccc(OC)nc1 | 24.5 | 25.0 |
| CS(=O)(=O)c1ccc(C(N)=O)nc1 | CS(=O)(=O)c1ccc(C(=N)O)nc1 | 11.8 | 12.3 |